Deprotonation enthalpies (computed, isolated molecules, 298.15 K, ±0.02 eV)

COc1c(SC)cccc1S(C)(=O)=O:

ion formed,atom,deprotonation enthalpy (eV)
[CH2-]S(=O)(=O)c1cccc(SC)c1OC,C,15.704

COc1cccc(C(C)(C)C)c1OC(C)=O:

ion formed,atom,deprotonation enthalpy (eV)
[CH2-]C(=O)Oc1c(OC)cccc1C(C)(C)C,C,15.728

COc1cccc(C(N)=O)c1Cl:

ion formed,atom,deprotonation enthalpy (eV)
COc1cccc(C([NH-])=O)c1Cl,N,15.408

COc1cccc(CO)c1C#N:

ion formed,atom,deprotonation enthalpy (eV)
COc1cccc(C[O-])c1C#N,O,15.732

COc1cccc(Cc2ccccc2)c1S:

ion formed,atom,deprotonation enthalpy (eV)
COc1cccc(Cc2ccccc2)c1[S-],S,14.681

COc1cccc(OC(C)=O)c1O:

ion formed,atom,deprotonation enthalpy (eV)
COc1cccc(OC(C)=O)c1[O-],O,14.745
[CH2-]C(=O)Oc1cccc(OC)c1O,C,15.275

COc1cccc(S(C)(=O)=O)c1F:

ion formed,atom,deprotonation enthalpy (eV)
[CH2-]S(=O)(=O)c1cccc(OC)c1F,C,15.679

COc1cccc([N+](=O)[O-])c1O:

ion formed,atom,deprotonation enthalpy (eV)
COc1cccc([N+](=O)[O-])c1[O-],O,14.623

CS(=O)(=O)c1c(Cl)cccc1CO:

ion formed,atom,deprotonation enthalpy (eV)
[CH2-]S(=O)(=O)c1c(Cl)cccc1CO,C,15.345
CS(=O)(=O)c1c(Cl)cccc1C[O-],O,15.514

CS(=O)(=O)c1c(F)cccc1-c1ccccc1:

ion formed,atom,deprotonation enthalpy (eV)
[CH2-]S(=O)(=O)c1c(F)cccc1-c1ccccc1,C,15.590